**Isomers of C13H22N2O2 (calculated, gas phase, 298.15 K, ±1.1 kJ/mol)**

isomer,relative enthalpy (kJ/mol)
O=C([C@H]1CCCCN1)[C@@]12CCN[C@@H]1COCC2,0
O=C([C@H]1CCCCN1)[C@]12CCN[C@H]1COCC2,10
O=C([C@H]1CCCCN1)[C@@]12CCN[C@H]1COCC2,29
O=C([C@H]1CCCCN1)[C@]12CCN[C@@H]1COCC2,40